Conformers of C[Si](C)(C)c1cnnnc1C(=N/O)/N=N/c1cccnn1, computed (isolated molecules, atoms numbered as in the SMILES, hydrogens last, ±0.4 kJ/mol)

| conformer | shape | energy above the lowest (kJ/mol) |
| --- | --- | --- |
| 1 | C1-Si2-C5-C6 -139°; N9-C10-C11-N12 -125°; C11-N12-O13-H32 -2°; C10-C11-N14-N15 13°; N14-N15-C16-C17 147°; hydrogen bond O13-H···N14 1.98 Å | 0.00 |
| 2 | C1-Si2-C5-C6 99°; N9-C10-C11-N12 -113°; C11-N12-O13-H32 -177°; C10-C11-N14-N15 22°; N14-N15-C16-C17 20° | 2.12 |
| 3 | C1-Si2-C5-C6 98°; N9-C10-C11-N12 -116°; C11-N12-O13-H32 -177°; C10-C11-N14-N15 27°; N14-N15-C16-C17 24° | 2.16 |